# Calculated isomers (isolated molecules, 298.15 K)

## C16H23N3O5 (±1 kcal/mol)

isomer	ΔH relative to the lowest isomer listed (kcal/mol)
Cc1c([N+](=O)[O-])cnnc1C(C)(C)O[C@@H]1CCC[C@H](C(=O)O)CC1	13.3
COC[C@@H](c1cnnc(OC(=O)C2CCCC2)c1C(C)C)[N+](=O)[O-]	25.2
C=CON[C@]1(CN)CO[C@H]([C@@](C)(Cc2ccccc2)[N+](=O)[O-])OC1	53.3
NC[C@@H]1Oc2c(ccc(NO)c2NO)C[C@@H]1OC(=O)C1CCCC1	0.0

## C12H13NO2 (±0.2 kcal/mol)

isomer	ΔH relative to the lowest isomer listed (kcal/mol)
O=[N+]([O-])[C@@H]1C[C@@H]1/C=C\Cc1ccccc1	2.0
O=[N+]([O-])[C@@H]1C[C@@H]1/C=C/Cc1ccccc1	1.1
O=[N+]([O-])[C@@H]1C[C@H]1/C=C\Cc1ccccc1	0.7
O=[N+]([O-])[C@@H]1C[C@H]1/C=C/Cc1ccccc1	0.0

## C16H22N2O (±0.3 kcal/mol)

isomer	ΔH relative to the lowest isomer listed (kcal/mol)
CN1CCC[C@@H]2CCC[C@]21C(=O)Nc1ccccc1	5.5
CN1CCC[C@@H]2CCC[C@@]21C(=O)Nc1ccccc1	0.0

## C6H7NOS (±0.4 kcal/mol)

isomer	ΔH relative to the lowest isomer listed (kcal/mol)
CSc1cccc(O)n1	0.0
OCc1cnccc1S	12.9
OCc1ccncc1S	14.1
COc1ccncc1S	19.4
OCc1ccc(S)cn1	11.9
COc1ccc(S)nc1	20.2
CSc1ccncc1O	10.5
CSc1cnccc1O	7.2
OCc1cccc(S)n1	9.0
COc1cnccc1S	20.5
CSc1ccc(O)cn1	10.1
COc1cccc(S)n1	10.8

## C8H14ClN (±0.5 kcal/mol)

isomer	ΔH relative to the lowest isomer listed (kcal/mol)
CN(/C=C/CCl)CC1CC1	37.3
CC(C)(C)CC[C@@H](Cl)C#N	0.0

## C13H22N4OS2 (±0.9 kcal/mol)

isomer	ΔH relative to the lowest isomer listed (kcal/mol)
C/C=C/[C@@](OCN)(c1nnsn1)[C@@H]1CCC[C@H](S)[C@H]1C	21.8
CCN(CS[C@@H]1C[C@@H]2CO[C@@H](N)S[C@H]2C1)c1ncc[nH]1	0.0